**Conformers (computed, gas phase, atoms numbered as in the SMILES, hydrogens last, machine-learned potential, ±0.4 kJ/mol)**

CC(C)(C)N[C@]12CCC[C@H]1C[C@@H]2/C=C\CC(=O)[C@@H]1CCNC1:

conformer: shape | ΔE (kJ/mol)
1: C1-C2-N5-C6 164°; C2-N5-C6-C7 46°; C11-C12-C13-C14 158°; C13-C14-C15-C16 92°; C14-C15-C16-O17 -8°; hydrogen bond N5-H···O17 2.29 Å | 0.00
2: C1-C2-N5-C6 -77°; C2-N5-C6-C7 44°; C11-C12-C13-C14 161°; C13-C14-C15-C16 101°; C14-C15-C16-O17 -114° | 12.56
3: C1-C2-N5-C6 153°; C2-N5-C6-C7 59°; C11-C12-C13-C14 179°; C13-C14-C15-C16 -73°; C14-C15-C16-O17 125° | 16.54
4: C1-C2-N5-C6 -92°; C2-N5-C6-C7 61°; C11-C12-C13-C14 179°; C13-C14-C15-C16 -128°; C14-C15-C16-O17 -135° | 20.37
5: C1-C2-N5-C6 164°; C2-N5-C6-C7 45°; C11-C12-C13-C14 145°; C13-C14-C15-C16 -130°; C14-C15-C16-O17 0° | 20.63

S/C=C/[C@H]1C[C@@H]1c1ccco1:

1: H12-S1-C2-C3 1°; C2-C3-C4-C5 24°; C5-C6-C7-C8 147° | 0.00
2: H12-S1-C2-C3 -1°; C2-C3-C4-C5 26°; C5-C6-C7-C8 20° | 2.25
3: H12-S1-C2-C3 -150°; C2-C3-C4-C5 18°; C5-C6-C7-C8 15° | 2.76
4: H12-S1-C2-C3 1°; C2-C3-C4-C5 26°; C5-C6-C7-C8 -90° | 3.91
5: H12-S1-C2-C3 0°; C2-C3-C4-C5 -97°; C5-C6-C7-C8 -152° | 9.11

S/C=C\[C@H]1C[C@H]1c1ccco1:

1: H12-S1-C2-C3 -160°; C2-C3-C4-C5 148°; C5-C6-C7-C8 -21° | 0.00
2: H12-S1-C2-C3 -166°; C2-C3-C4-C5 158°; C5-C6-C7-C8 -167° | 0.54
3: H12-S1-C2-C3 21°; C2-C3-C4-C5 -164°; C5-C6-C7-C8 -23° | 1.36
4: H12-S1-C2-C3 -5°; C2-C3-C4-C5 78°; C5-C6-C7-C8 -22° | 1.96
5: H12-S1-C2-C3 -179°; C2-C3-C4-C5 71°; C5-C6-C7-C8 -23° | 3.09

S/C=C\[C@H]1C[C@@H]1c1ccco1:

1: H12-S1-C2-C3 -2°; C2-C3-C4-C5 -134°; C5-C6-C7-C8 157° | 0.00
2: H12-S1-C2-C3 4°; C2-C3-C4-C5 -141°; C5-C6-C7-C8 25° | 1.28
3: H12-S1-C2-C3 5°; C2-C3-C4-C5 -143°; C5-C6-C7-C8 -80° | 3.90
4: H12-S1-C2-C3 -2°; C2-C3-C4-C5 70°; C5-C6-C7-C8 146° | 4.49

C[C@H]1C[C@H]2CCCCC[C@]21C(=O)c1snnc1S(=O)(=O)NCN:

1: C9-C10-C11-O12 -112°; C10-C11-C13-S14 -62°; N16-C17-S18-O19 143°; C17-S18-N21-C22 79°; S18-N21-C22-N23 -67°; hydrogen bond N21-H···O12 2.24 Å | 0.00
2: C9-C10-C11-O12 -99°; C10-C11-C13-S14 -62°; N16-C17-S18-O19 11°; C17-S18-N21-C22 70°; S18-N21-C22-N23 84°; hydrogen bond N21-H···O12 2.24 Å | 7.61
3: C9-C10-C11-O12 -103°; C10-C11-C13-S14 -65°; N16-C17-S18-O19 14°; C17-S18-N21-C22 77°; S18-N21-C22-N23 -74°; hydrogen bond N21-H···O12 2.24 Å | 13.76
4: C9-C10-C11-O12 23°; C10-C11-C13-S14 -59°; N16-C17-S18-O19 14°; C17-S18-N21-C22 67°; S18-N21-C22-N23 168°; hydrogen bond N21-H···O12 2.30 Å | 17.02
5: C9-C10-C11-O12 28°; C10-C11-C13-S14 -79°; N16-C17-S18-O19 -170°; C17-S18-N21-C22 72°; S18-N21-C22-N23 156° | 21.74

O=C(NC1(S(=O)(=O)c2nncs2)CCCC1)c1ccccn1:

1: O1-C2-N3-C4 -2°; C2-N3-C4-S5 -88°; N3-C4-S5-O6 -51°; C4-S5-C8-N9 80°; O1-C2-C17-C18 -2°; hydrogen bond N3-H···N22 2.13 Å | 0.00
2: O1-C2-N3-C4 1°; C2-N3-C4-S5 89°; N3-C4-S5-O6 47°; C4-S5-C8-N9 -76°; O1-C2-C17-C18 2°; hydrogen bond N3-H···N22 2.11 Å | 1.99
3: O1-C2-N3-C4 -14°; C2-N3-C4-S5 -83°; N3-C4-S5-O6 -159°; C4-S5-C8-N9 -57°; O1-C2-C17-C18 -3°; hydrogen bond N3-H···N22 2.09 Å | 6.86
4: O1-C2-N3-C4 -5°; C2-N3-C4-S5 175°; N3-C4-S5-O6 175°; C4-S5-C8-N9 65°; O1-C2-C17-C18 -4° | 6.87
5: O1-C2-N3-C4 -11°; C2-N3-C4-S5 -80°; N3-C4-S5-O6 178°; C4-S5-C8-N9 35°; O1-C2-C17-C18 0° | 8.07